Computed heats of reaction (gas phase, 298.15 K, ±0.7 kcal/mol)

reaction	type	ΔH (kcal/mol)
Sc1ccncc1Cl + ClCl → Sc1c(Cl)cncc1Cl + Cl	chlorination of the aromatic ring	-27.8
Sc1ccncc1Cl + O[N+](=O)[O-] → O=[N+]([O-])c1nccc(S)c1Cl + O	nitration of the aromatic ring with nitric acid	-23.1
Sc1ccncc1Cl + O[N+](=O)[O-] → O=[N+]([O-])c1cc(S)c(Cl)cn1 + O	nitration of the aromatic ring with nitric acid	-27.3
Sc1ccncc1Cl + ClCl → Sc1cc(Cl)ncc1Cl + Cl	chlorination of the aromatic ring	-29.8
CC(=O)Nc1ccc2ccc(Cl)nc2c1 + ClCl → CC(=O)Nc1ccc2c(Cl)cc(Cl)nc2c1 + Cl	chlorination of the aromatic ring	-28.8
CC(=O)Nc1ccc2ccc(Cl)nc2c1 + O[N+](=O)[O-] → CC(=O)Nc1cc2nc(Cl)ccc2cc1[N+](=O)[O-] + O	nitration of the aromatic ring with nitric acid	-27.9
CC(=O)Nc1ccc2ccc(Cl)nc2c1 + C → CC + O=CNc1ccc2ccc(Cl)nc2c1	exchange of groups with methane	8.8
CC(=O)Nc1ccc2ccc(Cl)nc2c1 + O[N+](=O)[O-] → CC(=O)Nc1cc([N+](=O)[O-])c2ccc(Cl)nc2c1 + O	nitration of the aromatic ring with nitric acid	-25.6
CC(=O)Nc1ccc2ccc(Cl)nc2c1 + ClCl → O=C(CCl)Nc1ccc2ccc(Cl)nc2c1 + Cl	chlorination of a saturated carbon	-26.7
CC(=O)Nc1ccc2ccc(Cl)nc2c1 + O → CC(=O)O + Nc1ccc2ccc(Cl)nc2c1	hydrolysis of the C(=O)-N bond	0.6
CC(=O)Nc1ccc2ccc(Cl)nc2c1 + ClCl → CC(=O)Nc1cc(Cl)c2ccc(Cl)nc2c1 + Cl	chlorination of the aromatic ring	-28.7
CSCCCC[N+](=O)[O-] + C → CCCCSC + C[N+](=O)[O-]	exchange of groups with methane	5.8
CSCCCC[N+](=O)[O-] + 3 [H][H] → CSCCCCN + 2 O	reduction of the nitro group with hydrogen	-101.4
CSCCCC[N+](=O)[O-] + ClCl → CSCCC(Cl)C[N+](=O)[O-] + Cl	chlorination of a saturated carbon	-29.4
CSCCCC[N+](=O)[O-] + OO → CS(=O)CCCC[N+](=O)[O-] + O	oxidation of the sulfur atom with hydrogen peroxide	-52.2
CSCCCC[N+](=O)[O-] + ClCl → O=[N+]([O-])CCCCSCCl + Cl	chlorination of a saturated carbon	-27.7
CSCCCC[N+](=O)[O-] + C → CCCSC + CC[N+](=O)[O-]	exchange of groups with methane	3.7
N#CC=CC=Cc1ccco1 + BrBr → N#CC(Br)C(Br)C=Cc1ccco1	addition of bromine to the C=C bond	-14.4
N#CC=CC=Cc1ccco1 + BrBr → N#CC=CC(Br)C(Br)c1ccco1	addition of bromine to the C=C bond	-17.0
N#CC=CC=Cc1ccco1 + Br → N#CC=CC(Br)Cc1ccco1	addition of hydrogen bromide to the C=C bond	-7.6
N#CC=CC=Cc1ccco1 + ClCl → N#CC=CC=Cc1cc(Cl)co1 + Cl	chlorination of the aromatic ring	-25.5
N#CC=CC=Cc1ccco1 + C=C → N#CC1C=CC(c2ccco2)CC1	Diels-Alder reaction with ethylene	-32.8
N#CC=CC=Cc1ccco1 + O → N#CC=CC(O)Cc1ccco1	addition of water to the C=C bond	-2.1
N#CC=CC=Cc1ccco1 + O[N+](=O)[O-] → N#CC=CC=Cc1cc([N+](=O)[O-])co1 + O	nitration of the aromatic ring with nitric acid	-25.8
N#CC=CC=Cc1ccco1 + C → C=CC=CC#N + Cc1ccco1	exchange of groups with methane	8.8
CC(O)=Cc1ccc(C(F)(F)F)cc1 + ClCl → CC(O)=Cc1ccc(C(F)(F)F)c(Cl)c1 + Cl	chlorination of the aromatic ring	-26.2
CC(O)=Cc1ccc(C(F)(F)F)cc1 + [H][H] → CC(O)Cc1ccc(C(F)(F)F)cc1	hydrogenation of the C=C bond	-22.4
CC(O)=Cc1ccc(C(F)(F)F)cc1 + Cl → CC(O)C(Cl)c1ccc(C(F)(F)F)cc1	addition of hydrogen chloride to the C=C bond	-7.9
CC(O)=Cc1ccc(C(F)(F)F)cc1 + C → CC + OC=Cc1ccc(C(F)(F)F)cc1	exchange of groups with methane	8.6
CC(O)=Cc1ccc(C(F)(F)F)cc1 + ClCl → OC(=Cc1ccc(C(F)(F)F)cc1)CCl + Cl	chlorination of a saturated carbon	-26.6
CC(O)=Cc1ccc(C(F)(F)F)cc1 + Br → CC(O)C(Br)c1ccc(C(F)(F)F)cc1	addition of hydrogen bromide to the C=C bond	-9.3
CC(O)=Cc1ccc(C(F)(F)F)cc1 + C=CC=C → CC1(O)CC=CCC1c1ccc(C(F)(F)F)cc1	Diels-Alder reaction with 1,3-butadiene	-35.2
CC(O)=Cc1ccc(C(F)(F)F)cc1 + Br → CC(O)(Br)Cc1ccc(C(F)(F)F)cc1	addition of hydrogen bromide to the C=C bond	-14.4
COOc1ncccc1C + ClCl → COOc1ncc(Cl)cc1C + Cl	chlorination of the aromatic ring	-28.1
COOc1ncccc1C + O[N+](=O)[O-] → COOc1nc([N+](=O)[O-])ccc1C + O	nitration of the aromatic ring with nitric acid	-29.4
COOc1ncccc1C + ClCl → COOc1ncccc1CCl + Cl	chlorination of a saturated carbon	-26.2
COOc1ncccc1C + [H][H] → CO + Cc1cccnc1O	reduction of the peroxide with hydrogen	-75.5
COOc1ncccc1C + O[N+](=O)[O-] → COOc1ncc([N+](=O)[O-])cc1C + O	nitration of the aromatic ring with nitric acid	-29.3
COOc1ncccc1C + ClCl → Cc1cccnc1OOCCl + Cl	chlorination of a saturated carbon	-30.3
COOc1ncccc1C + ClCl → COOc1nccc(Cl)c1C + Cl	chlorination of the aromatic ring	-28.8
O=C=C(Cl)Cc1ccc(Cl)cc1 + O[N+](=O)[O-] → O=C=C(Cl)Cc1ccc(Cl)c([N+](=O)[O-])c1 + O	nitration of the aromatic ring with nitric acid	-23.0
O=C=C(Cl)Cc1ccc(Cl)cc1 + ClCl → O=C=C(Cl)Cc1ccc(Cl)cc1Cl + Cl	chlorination of the aromatic ring	-29.6
O=C=C(Cl)Cc1ccc(Cl)cc1 + ClCl → O=C=C(Cl)C(Cl)c1ccc(Cl)cc1 + Cl	chlorination of a saturated carbon	-27.6
O=C=C(Cl)Cc1ccc(Cl)cc1 + C → CC(Cl)=C=O + Cc1ccc(Cl)cc1	exchange of groups with methane	2.2
O=C=C(Cl)Cc1ccc(Cl)cc1 + O[N+](=O)[O-] → O=C=C(Cl)Cc1ccc(Cl)cc1[N+](=O)[O-] + O	nitration of the aromatic ring with nitric acid	-27.1
O=C=C(Cl)Cc1ccc(Cl)cc1 + ClCl → O=C=C(Cl)Cc1ccc(Cl)c(Cl)c1 + Cl	chlorination of the aromatic ring	-27.2
O=C=C(Cl)Cc1ccc(Cl)cc1 + C → CCc1ccc(Cl)cc1 + O=C=CCl	exchange of groups with methane	4.9
CC(C)c1cc(C(=O)O)on1 + O[N+](=O)[O-] → CC(C)c1noc(C(=O)O)c1[N+](=O)[O-] + O	nitration of the aromatic ring with nitric acid	-19.6
CC(C)c1cc(C(=O)O)on1 + C → CC + CCc1cc(C(=O)O)on1	exchange of groups with methane	4.2
CC(C)c1cc(C(=O)O)on1 + ClCl → CC(C)(Cl)c1cc(C(=O)O)on1 + Cl	chlorination of a saturated carbon	-30.3
CC(C)c1cc(C(=O)O)on1 + C → CCC + Cc1cc(C(=O)O)on1	exchange of groups with methane	4.0
CC(C)c1cc(C(=O)O)on1 → CC(C)c1ccon1 + O=C=O	loss of carbon dioxide	-7.9
CC(C)c1cc(C(=O)O)on1 + CO → COC(=O)c1cc(C(C)C)no1 + O	esterification with methanol	-5.4
CC(C)c1cc(C(=O)O)on1 + ClCl → CC(CCl)c1cc(C(=O)O)on1 + Cl	chlorination of a saturated carbon	-27.8
CC(C)c1cc(C(=O)O)on1 + CN → CNC(=O)c1cc(C(C)C)no1 + O	condensation of the acid with methylamine	-10.8